One bond to hydrogen stretched or pressed: calculated positions (Å) and forces (eV/Å, ±0.009); atoms in the order of the SMILES, hydrogens last

molecule	bond	relaxed length (Å)	length (Å)	force on H, away from its neighbour (eV/Å)	energy above the relaxed shape (eV)
C#C/C=C/C(=C)C(N)=O	C6–H13	1.080	1.296	-4.242	0.560
CSCC(=O)C(=O)CS	C1–H12	1.087	1.196	-2.634	0.158
C[S@](=O)CN(C=O)C[Si](C)(C)C	C11–H25	1.090	1.418	-4.475	0.990
CC#CCOC(=O)OCCOC	C9–H19	1.088	1.001	3.756	0.150
C=CO[C@H](/C=C\c1ccc(Cl)cc1)SC	C15–H28	1.088	1.196	-2.693	0.162
COC(=S)Cc1ccc(Cl)cc1	C1–H14	1.087	1.196	-2.666	0.160

C#C/C=C/C(=C)C(N)=O

16
positions, forces
C 0.493 1.663 3.765 -0.003 -0.003 -0.015
C 0.461 1.316 2.608 -0.005 0.009 0.022
C 0.449 0.927 1.240 -0.017 -0.019 0.009
C -0.470 0.072 0.752 -0.047 -0.022 0.042
C -0.548 -0.407 -0.621 0.043 -0.047 -0.286
C -1.548 -1.216 -1.010 -0.325 -1.202 -3.588
C 0.481 0.039 -1.622 0.009 0.012 -0.013
N 0.887 -0.927 -2.492 0.068 0.007 -0.011
O 0.896 1.181 -1.675 -0.008 -0.019 0.005
H 0.515 1.967 4.782 0.002 -0.004 -0.007
H 1.196 1.357 0.589 0.013 0.004 -0.021
H -1.225 -0.319 1.424 0.007 0.005 -0.002
H -1.656 -1.624 -2.235 0.347 1.343 4.009
H -2.315 -1.517 -0.309 -0.051 -0.079 -0.154
H 0.728 -1.894 -2.283 -0.014 0.018 -0.009
H 1.636 -0.686 -3.117 -0.017 -0.003 0.020

CSCC(=O)C(=O)CS

17
positions, forces
C 1.446 -2.048 -1.292 -0.693 -0.052 2.306
S 1.259 -0.369 -1.917 -0.015 -0.062 0.062
C -0.508 -0.133 -1.580 -0.012 -0.032 -0.008
C -0.590 0.049 -0.098 0.010 0.049 -0.007
O -0.820 -0.850 0.683 0.000 -0.017 0.009
C -0.269 1.460 0.427 0.003 -0.038 -0.012
O -0.215 2.392 -0.340 0.003 0.022 -0.005
C -0.096 1.592 1.914 0.011 0.011 0.016
S -1.724 1.632 2.722 -0.014 -0.019 -0.001
H 2.504 -2.287 -1.362 -0.003 -0.004 0.080
H 0.877 -2.747 -1.899 -0.053 -0.013 0.083
H 1.098 -2.122 -0.150 0.766 0.121 -2.518
H -1.080 -0.999 -1.904 0.004 0.013 0.003
H -0.805 0.767 -2.109 -0.006 0.011 -0.007
H 0.495 0.778 2.324 -0.003 0.000 -0.003
H 0.375 2.549 2.124 -0.001 -0.003 -0.002
H -1.979 0.328 2.562 0.004 0.015 0.006

C[S@](=O)CN(C=O)C[Si](C)(C)C

29
positions, forces
C 1.348 -2.864 -0.942 0.009 -0.002 -0.005
S 0.142 -2.311 -2.143 0.001 -0.005 0.004
O 0.565 -0.949 -2.566 -0.003 0.006 -0.002
C -1.250 -2.087 -0.978 0.011 -0.013 -0.015
N -0.997 -1.097 0.028 0.012 0.000 0.004
C -0.715 -1.516 1.286 0.019 -0.029 0.035
O -0.579 -2.680 1.621 -0.013 0.043 -0.022
C -1.213 0.314 -0.299 -0.047 0.069 -0.016
Si 0.014 1.583 0.405 0.210 0.148 0.195
C 1.727 0.854 0.351 0.005 0.011 -0.017
C -0.122 3.052 -0.737 2.125 2.703 1.192
C -0.433 2.129 2.137 -0.002 0.017 0.001
H 2.272 -3.027 -1.490 -0.014 0.001 -0.002
H 1.004 -3.784 -0.474 -0.001 0.003 0.002
H 1.483 -2.082 -0.199 0.004 -0.003 0.008
H -1.443 -3.053 -0.512 0.003 -0.002 0.002
H -2.092 -1.786 -1.599 -0.006 0.007 -0.004
H -0.619 -0.683 1.995 -0.005 -0.006 -0.003
H -1.071 0.402 -1.376 -0.005 -0.018 -0.028
H -2.250 0.599 -0.085 0.010 -0.007 -0.002
H 1.921 0.440 -0.641 0.005 0.001 0.006
H 1.858 0.059 1.086 -0.004 -0.006 -0.001
H 2.474 1.621 0.559 -0.028 -0.013 -0.004
H -1.148 3.421 -0.787 0.131 0.259 0.075
H 0.696 4.121 -0.291 -2.585 -3.363 -1.425
H 0.190 2.785 -1.747 0.182 0.236 0.047
H 0.234 2.935 2.450 -0.013 -0.017 -0.023
H -1.453 2.517 2.175 -0.001 -0.008 0.002
H -0.350 1.334 2.878 0.000 -0.009 -0.001

CC#CCOC(=O)OCCOC

24
positions, forces
C -2.942 -1.888 -4.551 0.000 0.023 -0.009
C -1.835 -1.414 -3.728 -0.004 -0.001 -0.001
C -0.926 -1.027 -3.038 0.015 -0.004 -0.001
C 0.190 -0.552 -2.236 -0.002 0.030 -0.004
O -0.077 -0.878 -0.860 0.023 0.013 0.020
C 0.900 -0.505 -0.033 -0.046 -0.032 0.009
O 1.923 0.042 -0.359 0.036 0.015 0.012
O 0.547 -0.845 1.202 -0.114 -0.024 -0.066
C 1.502 -0.505 2.215 -3.228 0.781 1.215
C 1.413 0.943 2.617 -0.051 -0.011 0.068
O 0.184 1.158 3.265 0.000 0.038 0.012
C 0.012 2.513 3.608 -0.006 -0.026 0.008
H -3.202 -1.150 -5.308 0.006 -0.010 0.010
H -3.821 -2.066 -3.935 -0.009 -0.004 0.006
H -2.681 -2.817 -5.052 0.000 -0.009 -0.007
H 0.311 0.526 -2.328 -0.001 -0.023 -0.001
H 1.124 -1.022 -2.540 -0.007 -0.004 0.001
H 1.246 -1.141 3.057 -0.051 0.024 0.019
H 2.425 -0.714 1.888 3.453 -0.795 -1.247
H 2.250 1.167 3.293 -0.016 -0.003 -0.021
H 1.510 1.586 1.738 -0.001 0.005 -0.016
H 0.795 2.849 4.295 0.001 0.005 -0.003
H -0.954 2.604 4.095 -0.002 0.000 0.002
H 0.029 3.150 2.719 0.003 0.010 -0.010

C=CO[C@H](/C=C\c1ccc(Cl)cc1)SC

28
positions, forces
C -1.071 -1.782 1.772 -0.033 0.029 0.012
C -0.119 -2.677 1.505 0.032 -0.019 -0.014
O 0.856 -2.618 0.558 0.000 -0.015 0.013
C 0.906 -1.425 -0.219 0.003 0.010 0.019
C -0.109 -1.481 -1.315 -0.008 0.020 -0.002
C -0.944 -0.498 -1.677 0.005 -0.032 -0.010
C -1.011 0.855 -1.109 0.006 0.018 0.018
C 0.132 1.583 -0.763 0.014 -0.015 -0.008
C 0.028 2.854 -0.210 -0.006 0.007 0.009
C -1.229 3.405 -0.003 0.005 0.000 -0.003
Cl -1.365 4.984 0.690 -0.001 0.001 0.000
C -2.382 2.714 -0.358 0.028 0.010 0.009
C -2.263 1.449 -0.916 -0.041 -0.021 -0.021
S 2.551 -1.297 -0.940 0.070 0.007 -0.004
C 3.497 -1.154 0.587 2.342 0.184 -0.702
H -1.212 -0.865 1.222 0.001 -0.020 0.010
H -1.748 -1.996 2.584 0.005 0.003 -0.013
H -0.028 -3.597 2.064 -0.002 0.008 0.003
H 0.750 -0.569 0.442 -0.002 0.000 -0.007
H -0.177 -2.443 -1.807 -0.001 0.000 -0.002
H -1.681 -0.726 -2.438 -0.002 0.005 0.000
H 1.111 1.167 -0.960 -0.004 0.003 0.001
H 0.911 3.418 0.050 -0.007 -0.002 -0.001
H -3.350 3.164 -0.200 -0.007 0.002 -0.001
H -3.156 0.907 -1.197 0.018 0.008 0.006
H 3.353 -2.037 1.201 0.087 -0.026 -0.009
H 3.209 -0.260 1.136 0.086 0.022 -0.017
H 4.648 -1.068 0.274 -2.589 -0.188 0.716

COC(=S)Cc1ccc(Cl)cc1

21
positions, forces
C -2.741 -1.427 -1.441 1.337 -1.952 0.367
O -1.949 -0.281 -1.119 -0.086 -0.163 -0.008
C -0.826 -0.089 -1.804 0.060 0.015 -0.028
S -0.280 -1.027 -3.019 0.004 0.007 0.005
C -0.094 1.110 -1.256 -0.019 0.007 -0.005
C 0.593 0.756 0.040 -0.031 0.009 0.013
C 1.885 0.235 0.027 -0.008 0.004 -0.004
C 2.521 -0.126 1.207 0.011 -0.013 0.037
C 1.850 0.033 2.412 -0.009 0.007 -0.031
Cl 2.634 -0.409 3.891 0.003 -0.003 -0.002
C 0.560 0.545 2.451 0.008 -0.005 0.023
C -0.063 0.902 1.262 0.042 -0.011 -0.033
H -3.576 -1.398 -0.750 0.057 -0.058 0.013
H -2.096 -2.424 -1.297 -1.442 2.218 -0.331
H -3.082 -1.370 -2.471 0.074 -0.071 -0.012
H 0.633 1.435 -1.995 0.001 0.006 -0.001
H -0.818 1.909 -1.089 0.010 -0.009 0.004
H 2.398 0.108 -0.917 0.011 -0.004 -0.011
H 3.524 -0.526 1.198 -0.002 0.002 0.004
H 0.056 0.662 3.399 0.000 0.001 0.001
H -1.069 1.296 1.284 -0.021 0.011 0.002